**Reaction enthalpies from bond strengths, computed (isolated molecules, 298.15 K, bond dissociation enthalpies in kJ/mol, ±2 kJ/mol)**

CC1CCCCCC1 + CCl → C + ClCC1CCCCCC1; broken H-C in CC1CCCCCC1 424.6, C-Cl in CCl 349.7; formed H-C in C 438.0, C-Cl in ClCC1CCCCCC1 357.1; ΔH 774.3 - 795.1 = -20.8 kJ/mol

CC1CCCCCS1 + F → CF + C1CCCSCC1; broken C-C in CC1CCCCCS1 340.5, F-H in F 570.3; formed C-F in CF 461.5, C-H in C1CCCSCC1 382.5; ΔH 910.8 - 844.0 = 66.8 kJ/mol